## Computed enthalpies of homolysis (isolated molecules, 298.15 K, ±0.5 kcal/mol)

### CC(=O)Nc1c[nH]c(C(C)(C)C)n1

bond,radicals formed,enthalpy of homolysis (kcal/mol)
C-C,C[C](C)c1nc(NC(C)=O)c[nH]1 + [CH3],74.9
C-N,C[C]=O + CC(C)(C)c1nc([NH])c[nH]1,82.4
N-H,CC(=O)NC1=C[N]C(C(C)(C)C)=N1 + [H],87.1
C-C,[CH3] + CC(C)(C)c1nc(N[C]=O)c[nH]1,89.0
N-H,CC(=O)[N]c1c[nH]c(C(C)(C)C)n1 + [H],95.4
C-H,[CH2]C(=O)Nc1c[nH]c(C(C)(C)C)n1 + [H],97.6
C-H,[CH2]C(C)(C)c1nc(NC(C)=O)c[nH]1 + [H],101.9
C-C,CC(=O)Nc1c[nH][c]n1 + C[C](C)C,107.4
C-N,CC([NH])=O + CC(C)(C)c1n[c]c[nH]1,118.7
C-H,CC(=O)Nc1[c][nH]c(C(C)(C)C)n1 + [H],119.8

### CCc1ccccc1[N+](=O)[O-]

bond,radicals formed,enthalpy of homolysis (kcal/mol)
C-N,CCc1[c]cccc1 + O=[N+][O-],71.4
C-C,[CH3] + [CH2]c1ccccc1[N+](=O)[O-],78.5
C-H,C[CH]c1ccccc1[N+](=O)[O-] + [H],88.5
C-H,[CH2]Cc1ccccc1[N+](=O)[O-] + [H],102.2
C-C,[CH2]C + O=[N+]([O-])c1[c]cccc1,103.0
C-H,CCc1[c]cccc1[N+](=O)[O-] + [H],113.1
C-H,CCc1c[c]ccc1[N+](=O)[O-] + [H],113.1
C-H,CCc1cc[c]cc1[N+](=O)[O-] + [H],113.8
C-H,CCc1ccc[c]c1[N+](=O)[O-] + [H],115.1

### N#CCC(O)C[N+](=O)[O-]

bond,radicals formed,enthalpy of homolysis (kcal/mol)
C-N,[CH2]C(O)CC#N + O=[N+][O-],61.8
C-C,[CH2]C#N + O=[N+]([O-])C[CH]O,78.1
C-C,N#CC[CH]O + [CH2][N+](=O)[O-],88.2
C-H,N#C[CH]C(O)C[N+](=O)[O-] + [H],94.7
C-H,N#CC[C](O)C[N+](=O)[O-] + [H],94.8
C-O,N#CC[CH]C[N+](=O)[O-] + [OH],96.8
C-H,N#CCC(O)[CH][N+](=O)[O-] + [H],99.5
O-H,N#CCC([O])C[N+](=O)[O-] + [H],110.7
C-C,[C]#N + [CH2]C(O)C[N+](=O)[O-],120.5

### CCOc1ccsc1OCC

bond,radicals formed,enthalpy of homolysis (kcal/mol)
C-O,CCOc1ccsc1[O] + [CH2]C,45.7
C-O,[CH2]C + CCOc1sccc1[O],54.8
C-C,[CH2]Oc1sccc1OCC + [CH3],89.1
C-C,[CH3] + [CH2]Oc1ccsc1OCC,89.1
C-H,C[CH]Oc1ccsc1OCC + [H],95.6
C-H,C[CH]Oc1sccc1OCC + [H],96.5
C-O,CCOc1[c]scc1 + CC[O],99.2
C-O,CC[O] + CCOc1[c]ccs1,99.3
C-H,[CH2]COc1ccsc1OCC + [H],102.5
C-H,[CH2]COc1sccc1OCC + [H],103.0
C-H,CCOc1[c]csc1OCC + [H],114.6
C-H,CCOc1c[c]sc1OCC + [H],116.5